Calculated positions (Å), relaxed molecules. Atoms in the order of the SMILES, hydrogens last

C1: at (1.591, -3.067, 1.284)
C2: at (1.816, -1.596, 1.443)
O3: at (1.648, -0.964, 2.453)
O4: at (2.246, -1.054, 0.277)
C5: at (2.446, 0.357, 0.260)
O6: at (1.319, 1.014, -0.218)
C7: at (0.352, 1.310, 0.709)
C8: at (-0.873, 1.660, 0.318)
P9: at (-1.403, 1.783, -1.413)
C10: at (-1.232, 0.028, -1.935)
C11: at (-3.219, 1.824, -1.125)
H12: at (2.507, -3.542, 0.937)
H13: at (0.827, -3.234, 0.528)
H14: at (1.281, -3.492, 2.231)
H15: at (2.715, 0.697, 1.258)
H16: at (3.237, 0.525, -0.461)
H17: at (0.665, 1.245, 1.743)
H18: at (-1.569, 1.938, 1.100)
H19: at (-1.671, -0.089, -2.926)
H20: at (-0.176, -0.227, -1.993)
H21: at (-1.728, -0.647, -1.238)
H22: at (-3.552, 0.998, -0.495)
H23: at (-3.493, 2.768, -0.654)
H24: at (-3.732, 1.767, -2.084)

Bonds of each atom but hydrogen, with their lengths:
C1: C2 1.497, H12 1.089, H13 1.088, H14 1.083
C2: C1 1.497, O3 1.203, O4 1.356
O3: C2 1.203
O4: C2 1.356, C5 1.425
C5: O4 1.425, O6 1.389, H15 1.088, H16 1.083
O6: C5 1.389, C7 1.372
C7: O6 1.372, C8 1.333, H17 1.082
C8: C7 1.333, P9 1.814, H18 1.083
P9: C8 1.814, C10 1.839, C11 1.839
C10: P9 1.839, H19 1.090, H20 1.088, H21 1.090
C11: P9 1.839, H22 1.091, H23 1.090, H24 1.089

Double bonds: C2=O3, C7=C8

C7=C8 Z: O6 and P9 on the same side

SMILES: CC(=O)OCO/C=C\P(C)C

C1: at (-0.745, 0.860, 3.032)
C2: at (-0.903, 0.218, 1.660)
C3: at (-1.988, -0.852, 1.701)
C4: at (-1.200, 1.292, 0.615)
C5: at (-1.264, 0.785, -0.831)
C6: at (0.035, 0.178, -1.285)
C7: at (1.152, 0.990, -1.499)
C8: at (2.369, 0.448, -1.881)
C9: at (2.485, -0.933, -2.056)
C10: at (3.741, -1.503, -2.450)
N11: at (4.757, -1.961, -2.766)
C12: at (1.378, -1.756, -1.854)
C13: at (0.166, -1.197, -1.473)
H14: at (-0.505, 0.113, 3.788)
H15: at (0.049, 1.607, 3.030)
H16: at (-1.671, 1.355, 3.332)
H17: at (0.044, -0.261, 1.395)
H18: at (-2.961, -0.398, 1.907)
H19: at (-2.067, -1.399, 0.762)
H20: at (-1.785, -1.576, 2.489)
H21: at (-2.153, 1.771, 0.860)
H22: at (-0.434, 2.068, 0.680)
H23: at (-2.064, 0.053, -0.937)
H24: at (-1.514, 1.623, -1.484)
H25: at (1.066, 2.061, -1.367)
H26: at (3.228, 1.081, -2.049)
H27: at (1.472, -2.823, -1.999)
H28: at (-0.691, -1.839, -1.321)

Bonds of each atom but hydrogen, with their lengths:
C1: C2 1.523, H14 1.090, H15 1.090, H16 1.092
C2: C1 1.523, C3 1.524, C4 1.528, H17 1.094
C3: C2 1.524, H18 1.093, H19 1.090, H20 1.089
C4: C2 1.528, C5 1.534, H21 1.094, H22 1.092
C5: C4 1.534, C6 1.504, H23 1.090, H24 1.091
C6: C5 1.504, C7 1.397, C13 1.394
C7: C6 1.397, C8 1.386, H25 1.083
C8: C7 1.386, C9 1.397, H26 1.080
C9: C8 1.397, C10 1.434, C12 1.394
C10: C9 1.434, N11 1.158
N11: C10 1.158
C12: C9 1.394, C13 1.388, H27 1.081
C13: C6 1.394, C12 1.388, H28 1.082

Triple bond: C10#N11
Aromatic bonds: C6:C7, C6:C13, C7:C8, C8:C9, C9:C12, C12:C13

SMILES: CC(C)CCc1ccc(C#N)cc1

O1: at (-0.932, -0.890, 2.875)
C2: at (-0.853, -0.827, 1.676)
C3: at (-0.245, -1.910, 0.806)
C4: at (0.575, -1.352, -0.297)
C5: at (0.520, -1.433, -1.648)
C6: at (1.582, -0.611, -2.146)
C7: at (2.195, -0.091, -1.058)
O8: at (1.596, -0.531, 0.084)
N9: at (-1.414, 0.242, 0.936)
C10: at (-0.875, 1.382, 1.035)
C11: at (-1.465, 2.536, 0.281)
F12: at (-1.750, 3.535, 1.149)
F13: at (-0.541, 3.012, -0.590)
H14: at (-1.062, -2.491, 0.376)
H15: at (0.333, -2.560, 1.461)
H16: at (-0.192, -2.003, -2.218)
H17: at (1.849, -0.432, -3.172)
H18: at (3.029, 0.572, -0.924)
H19: at (0.013, 1.591, 1.634)
H20: at (-2.365, 2.261, -0.264)

Bonds of each atom but hydrogen, with their lengths:
O1: C2 1.203
C2: O1 1.203, C3 1.516, N9 1.416
C3: C2 1.516, C4 1.483, H14 1.091, H15 1.089
C4: C3 1.483, C5 1.355, O8 1.364
C5: C4 1.355, C6 1.432, H16 1.076
C6: C5 1.432, C7 1.353, H17 1.075
C7: C6 1.353, O8 1.363, H18 1.074
O8: C4 1.364, C7 1.363
N9: C2 1.416, C10 1.265
C10: N9 1.265, C11 1.499, H19 1.091
C11: C10 1.499, F12 1.354, F13 1.356, H20 1.087
F12: C11 1.354
F13: C11 1.356

Double bonds: O1=C2, N9=C10
Aromatic bonds: C4:C5, C4:O8, C5:C6, C6:C7, C7:O8

N9=C10 E: C2 and C11 on opposite sides

SMILES: O=C(Cc1ccco1)/N=C/C(F)F

O1: at (3.268, -0.633, -2.448)
C2: at (2.449, -1.112, -1.702)
C3: at (2.818, -1.967, -0.505)
C4: at (2.045, -1.628, 0.715)
C5: at (1.254, -2.341, 1.555)
C6: at (0.821, -1.430, 2.574)
C7: at (1.378, -0.234, 2.267)
O8: at (2.129, -0.333, 1.137)
N9: at (1.060, -1.013, -1.915)
C10: at (0.562, 0.155, -1.986)
C11: at (-0.896, 0.372, -2.228)
C12: at (-1.551, 0.980, -1.009)
C13: at (-1.465, 0.328, 0.222)
C14: at (-2.067, 0.872, 1.350)
C15: at (-2.760, 2.075, 1.261)
C16: at (-2.842, 2.734, 0.041)
C17: at (-2.238, 2.189, -1.088)
H18: at (3.890, -1.857, -0.346)
H19: at (2.612, -3.005, -0.763)
H20: at (1.013, -3.384, 1.462)
H21: at (0.185, -1.640, 3.416)
H22: at (1.337, 0.738, 2.720)
H23: at (1.180, 1.043, -1.833)
H24: at (-1.019, 1.045, -3.079)
H25: at (-1.350, -0.587, -2.476)
H26: at (-0.918, -0.604, 0.298)
H27: at (-1.989, 0.358, 2.298)
H28: at (-3.230, 2.498, 2.138)
H29: at (-3.375, 3.672, -0.035)
H30: at (-2.301, 2.706, -2.037)

Bonds of each atom but hydrogen, with their lengths:
O1: C2 1.207
C2: O1 1.207, C3 1.517, N9 1.409
C3: C2 1.517, C4 1.484, H18 1.089, H19 1.089
C4: C3 1.484, C5 1.356, O8 1.365
C5: C4 1.356, C6 1.434, H20 1.075
C6: C5 1.434, C7 1.355, H21 1.076
C7: C6 1.355, O8 1.360, H22 1.073
O8: C4 1.365, C7 1.360
N9: C2 1.409, C10 1.272
C10: N9 1.272, C11 1.494, H23 1.093
C11: C10 1.494, C12 1.512, H24 1.092, H25 1.090
C12: C11 1.512, C13 1.396, C17 1.393
C13: C12 1.396, C14 1.390, H26 1.083
C14: C13 1.390, C15 1.391, H27 1.081
C15: C14 1.391, C16 1.389, H28 1.081
C16: C15 1.389, C17 1.392, H29 1.082
C17: C12 1.393, C16 1.392, H30 1.083

Double bonds: O1=C2, N9=C10
Aromatic bonds: C4:C5, C4:O8, C5:C6, C6:C7, C7:O8, C12:C13, C12:C17, C13:C14, C14:C15, C15:C16, C16:C17

N9=C10 E: C2 and C11 on opposite sides

SMILES: O=C(Cc1ccco1)/N=C/Cc1ccccc1

N1: at (0.403, -1.508, -0.797)
C2: at (-0.456, -0.722, -0.310)
O3: at (-1.778, -0.980, -0.424)
C4: at (-0.219, 0.559, 0.444)
N5: at (1.182, 0.942, 0.379)
H6: at (1.329, -1.145, -0.584)
H7: at (-1.843, -1.825, -0.884)
H8: at (-0.491, 0.380, 1.485)
H9: at (-0.919, 1.306, 0.061)
H10: at (1.384, 1.411, -0.493)
H11: at (1.411, 1.583, 1.123)

Bonds of each atom but hydrogen, with their lengths:
N1: C2 1.262, H6 1.017
C2: N1 1.262, O3 1.352, C4 1.505
O3: C2 1.352, H7 0.964
C4: C2 1.505, N5 1.454, H8 1.091, H9 1.093
N5: C4 1.454, H10 1.011, H11 1.008

Double bond: N1=C2

SMILES: N=C(O)CN

C1: at (-0.842, -0.223, 1.815)
C2: at (-0.141, 0.221, 0.942)
C3: at (0.690, 0.704, -0.159)
N4: at (0.115, 0.415, -1.489)
N5: at (-0.236, -0.763, -1.629)
N6: at (-0.604, -1.807, -1.868)
H7: at (-1.457, -0.604, 2.591)
H8: at (1.690, 0.275, -0.085)
H9: at (0.786, 1.784, -0.117)

Bonds of each atom but hydrogen, with their lengths:
C1: C2 1.204, H7 1.061
C2: C1 1.204, C3 1.462
C3: C2 1.462, N4 1.478, H8 1.091, H9 1.085
N4: C3 1.478, N5 1.237
N5: N4 1.237, N6 1.132
N6: N5 1.132

Double bonds: N4=N5, N5=N6
Triple bond: C1#C2

SMILES: C#CCN=[N+]=[N-]